Relaxed molecules: calculated positions (Å); atoms in the order of the SMILES, hydrogens last

OOC/C=C\CF

{"atoms": ["O", "O", "C", "C", "C", "C", "F", "H", "H", "H", "H", "H", "H", "H"],
 "positions": [[0.33, 1.74, 1.29], [-0.91, 1.24, 0.72], [-0.72, 1.21, -0.68], [0.22, 0.15, -1.18], [0.55, -1.0, -0.6], [0.03, -1.5, 0.71], [0.84, -1.01, 1.76], [0.7, 0.91, 1.63], [-1.73, 1.06, -1.08], [-0.37, 2.19, -1.01], [0.68, 0.38, -2.14], [1.28, -1.63, -1.1], [0.08, -2.58, 0.77], [-0.98, -1.15, 0.92]]}

N#CC[C@H](F)CC1CCC1

{"atoms": ["N", "C", "C", "C", "F", "C", "C", "C", "C", "C", "H", "H", "H", "H", "H", "H", "H", "H", "H", "H", "H", "H"],
 "positions": [[-0.55, -3.04, 2.58], [-0.99, -1.97, 2.54], [-1.51, -0.61, 2.47], [-0.69, 0.25, 1.51], [-1.17, 1.55, 1.64], [-0.79, -0.18, 0.07], [0.1, 0.64, -0.84], [1.63, 0.51, -0.69], [1.74, 0.61, -2.23], [0.25, 0.21, -2.31], [-1.49, -0.16, 3.47], [-2.55, -0.63, 2.14], [0.35, 0.27, 1.84], [-1.83, -0.11, -0.24], [-0.49, -1.23, 0.01], [-0.19, 1.7, -0.78], [1.9, -0.49, -0.34], [2.16, 1.25, -0.09], [2.46, -0.03, -2.73], [1.89, 1.64, -2.54], [0.14, -0.87, -2.41], [-0.37, 0.71, -3.05]]}

C=C/C=C(/C#CC)C(=O)[C@H]1CO1

{"atoms": ["C", "C", "C", "C", "C", "C", "C", "C", "O", "C", "C", "O", "H", "H", "H", "H", "H", "H", "H", "H", "H", "H"],
 "positions": [[3.86, 1.43, -0.82], [2.86, 0.55, -0.67], [1.54, 1.01, -0.3], [0.42, 0.25, -0.1], [-0.8, 0.88, 0.29], [-1.84, 1.4, 0.62], [-3.1, 2.03, 1.01], [0.41, -1.23, -0.26], [1.22, -1.84, -0.92], [-0.71, -1.97, 0.43], [-1.4, -3.02, -0.34], [-0.46, -3.34, 0.68], [3.7, 2.5, -0.68], [4.86, 1.11, -1.09], [3.02, -0.5, -0.82], [1.43, 2.07, -0.14], [-3.72, 1.33, 1.56], [-2.91, 2.89, 1.65], [-3.65, 2.37, 0.14], [-1.25, -1.45, 1.21], [-1.06, -3.22, -1.34], [-2.43, -3.25, -0.11]]}